**Enthalpies of homolysis (computed, isolated molecules, 298.15 K, some bonds left out, ±0.4 kcal/mol)**

C#CC=CCNC(C)=O

bond,radicals formed,enthalpy of homolysis (kcal/mol)
C-C,[C]#C + [CH]=CCNC(C)=O,138.7
C-H,[C]#CC=CCNC(C)=O + hydrogen atom ([H]),130.2
C-H,C#CC=[C]CNC(C)=O + hydrogen atom ([H]),110.9
N-H,C#CC=CC[N]C(C)=O + hydrogen atom ([H]),108.5
C-H,C#C[C]=CCNC(C)=O + hydrogen atom ([H]),102.1
C-H,C#CC=CCNC([CH2])=O + hydrogen atom ([H]),98.5
C-C,[CH]=CC#C + [CH2]NC(C)=O,97.0
C-N,C#CC=CC[NH] + acetyl radical (C[C]=O),96.5
C-C,C#CC=CCN[C]=O + methyl radical ([CH3]),88.5
C-N,C#CC=C[CH2] + CC([NH])=O,76.8
C-H,C#CC=C[CH]NC(C)=O + hydrogen atom ([H]),76.4

COCC1CSCS1

bond,radicals formed,enthalpy of homolysis (kcal/mol)
C-H,[CH2]OCC1CSCS1 + hydrogen atom ([H]),97.1
C-H,CO[CH]C1CSCS1 + hydrogen atom ([H]),95.5
C-H,COC[C]1CSCS1 + hydrogen atom ([H]),92.6
C-H,COCC1[CH]SCS1 + hydrogen atom ([H]),92.4
C-H,COCC1CS[CH]S1 + hydrogen atom ([H]),86.5
C-O,methoxy radical (C[O]) + [CH2]C1CSCS1,85.4
C-O,methyl radical ([CH3]) + [O]CC1CSCS1,83.1
C-C,[CH2]OC + [CH]1CSCS1,79.3

CPC(C)(C)C

bond,radicals formed,enthalpy of homolysis (kcal/mol)
C-H,[CH2]C(C)(C)PC + hydrogen atom ([H]),100.6
C-H,[CH2]PC(C)(C)C + hydrogen atom ([H]),96.9
C-C,CP[C](C)C + methyl radical ([CH3]),83.3
P-H,C[P]C(C)(C)C + hydrogen atom ([H]),81.0
C-P,methyl radical ([CH3]) + CC(C)(C)[PH],72.8
C-P,C[PH] + tert-butyl radical (C[C](C)C),67.3

COC=CSC

bond,radicals formed,enthalpy of homolysis (kcal/mol)
C-H,CO[C]=CSC + hydrogen atom ([H]),107.6
C-H,COC=[C]SC + hydrogen atom ([H]),100.0
C-O,methoxy radical (C[O]) + [CH]=CSC,98.6
C-H,[CH2]OC=CSC + hydrogen atom ([H]),96.9
C-H,[CH2]SC=COC + hydrogen atom ([H]),92.2
C-S,[CH]=COC + C[S],83.5
C-S,COC=C[S] + methyl radical ([CH3]),60.5
C-O,methyl radical ([CH3]) + CSC=C[O],51.8

Nc1ccc(F)o1

bond,radicals formed,enthalpy of homolysis (kcal/mol)
C-F,Nc1cc[c]o1 + fluorine atom ([F]),130.3
C-H,Nc1c[c]c(F)o1 + hydrogen atom ([H]),121.6
C-H,Nc1[c]cc(F)o1 + hydrogen atom ([H]),120.4
C-N,amino radical ([NH2]) + Fc1cc[c]o1,111.1
N-H,[NH]c1ccc(F)o1 + hydrogen atom ([H]),76.7

NC(=O)C=C=CCS

bond,radicals formed,enthalpy of homolysis (kcal/mol)
N-H,[NH]C(=O)C=C=CCS + hydrogen atom ([H]),111.7
C-N,amino radical ([NH2]) + O=[C]C=C=CCS,99.4
C-H,NC(=O)[C]=C=CCS + hydrogen atom ([H]),91.7
S-H,NC(=O)C=C=CC[S] + hydrogen atom ([H]),87.4
C-H,NC(=O)C=C=[C]CS + hydrogen atom ([H]),87.3
C-H,NC(=O)C=C=C[CH]S + hydrogen atom ([H]),84.3
C-C,N[C]=O + [CH]=C=CCS,77.8
C-C,[CH]=C=CC(N)=O + [CH2]S,71.8
C-S,[CH2]C=C=CC(N)=O + sulfanyl radical ([SH]),61.9

c1nc2c(o1)CCNC2

bond,radicals formed,enthalpy of homolysis (kcal/mol)
C-H,[c]1nc2c(o1)CCNC2 + hydrogen atom ([H]),118.4
N-H,c1nc2c(o1)CC[N]C2 + hydrogen atom ([H]),96.3
C-H,[CH]1Cc2ocnc2CN1 + hydrogen atom ([H]),92.4
C-H,[CH]1CNCc2ncoc21 + hydrogen atom ([H]),86.3
C-H,[CH]1NCCc2ocnc21 + hydrogen atom ([H]),83.0

COC1CCC1=O

bond,radicals formed,enthalpy of homolysis (kcal/mol)
C-H,COC1[CH]CC1=O + hydrogen atom ([H]),102.0
C-H,[CH2]OC1CCC1=O + hydrogen atom ([H]),97.2
C-H,COC1C[CH]C1=O + hydrogen atom ([H]),93.6
C-H,CO[C]1CCC1=O + hydrogen atom ([H]),80.2
C-O,methoxy radical (C[O]) + O=C1[CH]CC1,78.7